**Hydrogenation of the C=O bond with [H][H] by substituent, calculated (isolated molecules, 298.15 K, ±0.5 kcal/mol)**

substituent: molecule | product | reaction enthalpy (kcal/mol)
- ethynyl: C#CCC(=O)CCl | C#CCC(O)CCl | -20.1
- phenyl: O=C(CCl)Cc1ccccc1 | OC(CCl)Cc1ccccc1 | -18.6
- methoxy: COCC(=O)CCl | COCC(O)CCl | -20.8
- methyl: CCC(=O)CCl | CCC(O)CCl | -17.7
- nitro: O=C(CCl)C[N+](=O)[O-] | O=[N+]([O-])CC(O)CCl | -22.4
- tert-butyl: CC(C)(C)CC(=O)CCl | CC(C)(C)CC(O)CCl | -17.3
- hydroperoxy: O=C(CCl)COO | OOCC(O)CCl | -18.5
- carboxy: O=C(O)CC(=O)CCl | O=C(O)CC(O)CCl | -19.4